Geometry, computed (gas phase, Å, at the energy minimum)

35
C12H11F3N6O3
H -4.4692 -0.6692 -1.2034
C 1.7424 1.7178 4.3978
F -0.0713 -2.6865 -3.6482
C -1.3699 2.2253 1.8515
N 2.9865 0.7431 2.5736
C -3.6430 -1.1222 -1.7399
N -0.7371 -1.9199 -1.5539
H 2.3927 -1.7042 -1.4429
N -1.4774 2.6401 3.1475
H -3.8833 -1.1772 -2.8038
H 3.1246 -0.3932 -2.3595
C 0.6556 1.8824 3.5255
H -3.4531 -2.1245 -1.3550
N -0.4941 2.4717 3.9746
H 1.0032 0.6170 -2.6005
F 0.8303 -3.5010 -1.8724
C -1.4077 -0.7639 -2.1702
N 1.9911 0.8789 1.7540
H 3.7549 0.9741 4.4670
C -0.2932 -2.9856 -2.3628
H 1.6729 2.0431 5.4253
O -0.3433 1.9327 -1.0167
N 1.0501 -0.3490 -2.3064
C -0.2631 1.6031 1.3369
C 2.8683 1.1418 3.8747
H -1.4374 -0.7548 -3.2556
C -0.2278 1.1727 -0.0920
O -0.0823 -0.1535 -0.1907
F -1.2269 -3.9388 -2.3569
H -2.2410 2.4168 1.2425
C -0.0834 -0.6279 -1.5387
H 2.4823 -0.0867 -0.7299
C 0.8262 1.4274 2.2108
C 2.3331 -0.6412 -1.6580
O -2.5095 -0.2886 -1.5242
SMILES: CN[C@@]1(OC(=O)c2cnnc3ccnnc23)[C@H](OC)[N@@]1C(F)(F)F

20
C7H12S
C -0.4762 -1.0901 0.6865
C -1.1021 0.2984 0.5444
C 2.1036 -0.9312 1.3557
S -0.6205 0.4847 -2.2192
C 3.5154 -0.8341 1.7165
H 3.6303 -0.6172 2.7769
H -2.5973 0.5059 -3.5079
H -0.5736 -1.6248 -0.2596
H -0.8461 2.1561 -0.5354
H -1.0223 -1.6607 1.4384
H 0.6243 1.2004 -0.3687
H -2.9928 0.1730 -1.8181
H -2.6112 1.8336 -2.3372
C -0.4501 1.1400 -0.5441
H 4.0037 -0.0411 1.1530
H 4.0325 -1.7677 1.5028
H -1.0085 0.8328 1.4923
H -2.1691 0.1872 0.3444
C 0.9377 -1.0247 1.0584
C -2.3777 0.7797 -2.4789
SMILES: CC#CCCCSC